## Electron affinities of radicals, calculated (isolated molecules, 298.15 K, ±2 kJ/mol)

| radical | anion | electron affinity (kJ/mol) |
| --- | --- | --- |
| [NH]Cc1ccnc(C(N)=O)c1 | [NH-]Cc1ccnc(C(N)=O)c1 | 132 |
| [NH]Cc1ccnc(F)c1 | [NH-]Cc1ccnc(F)c1 | 136 |
| [NH]Cc1ccnc(C=O)c1 | [NH-]Cc1ccnc(C=O)c1 | 149 |
| [NH]C(=O)c1cc(CN)ccn1 | [NH-]C(=O)c1cc(CN)ccn1 | 286 |